Calculated forces (±0.009 eV/Å), one bond to hydrogen stretched or pressed. Atoms in the order of the SMILES, hydrogens last

molecule,bond,relaxed length (Å),length (Å),"force on H, away from its neighbour (eV/Å)",energy above the relaxed shape (eV)
NC(=O)[C@H]1C[C@@H]1CCl,C7–H15,1.09,1.31,-3.95,0.53
Cc1cccc(/C=C/C#N)c1,C4–H16,1.08,1.30,-4.18,0.55